Relaxed molecules: calculated positions (Å); atoms in no particular order

C1: at (1.473, -2.933, 0.287)
O2: at (-0.102, -3.256, -1.448)
H3: at (1.602, 0.704, 1.335)
C4: at (-0.443, 0.476, 0.735)
C5: at (0.321, -2.326, -0.499)
H6: at (-0.525, 4.325, -2.008)
C7: at (-1.478, 1.051, -0.002)
H8: at (0.699, -1.420, -0.984)
C9: at (-0.071, 2.916, -0.619)
N10: at (0.092, 4.158, -1.232)
H11: at (-2.437, 0.551, -0.056)
C12: at (0.782, 1.136, 0.778)
C13: at (-0.653, -0.848, 1.432)
C14: at (-1.301, 2.253, -0.670)
C15: at (0.968, 2.342, 0.114)
H16: at (-1.017, -3.468, -1.210)
C17: at (-0.847, -1.939, 0.414)
F18: at (1.007, -3.791, 1.229)
H19: at (1.043, 4.390, -1.460)
H20: at (2.151, -3.475, -0.368)
H21: at (-2.119, 2.687, -1.229)
F22: at (2.172, -1.965, 0.940)
H23: at (-1.543, -0.830, 2.058)
O24: at (-1.907, -2.499, 0.241)
H25: at (0.211, -1.081, 2.052)
H26: at (1.924, 2.846, 0.170)

Bonds of each atom but hydrogen, with their lengths:
C1: C5 1.521, F18 1.357, H20 1.087, F22 1.361
O2: C5 1.394, H16 0.969
C4: C7 1.395, C12 1.392, C13 1.511
C5: C1 1.521, O2 1.394, H8 1.095, C17 1.532
C7: C4 1.395, H11 1.083, C14 1.386
C9: N10 1.395, C14 1.398, C15 1.395
N10: H6 1.005, C9 1.395, H19 1.005
C12: H3 1.081, C4 1.392, C15 1.389
C13: C4 1.511, C17 1.505, H23 1.088, H25 1.089
C14: C7 1.386, C9 1.398, H21 1.082
C15: C9 1.395, C12 1.389, H26 1.082
C17: C5 1.532, C13 1.505, O24 1.211
F18: C1 1.357
F22: C1 1.361
O24: C17 1.211

Double bond: C17=O24
Aromatic bonds: C4:C7, C4:C12, C7:C14, C9:C14, C9:C15, C12:C15

SMILES: Nc1ccc(CC(=O)[C@H](O)C(F)F)cc1

Atoms in the order of the SMILES: N10, C9, C15, C12, C4, C13, C17, O24, C5, O2, C1, F18, F22, C7, C14


H1: at (-0.306, 3.551, 1.574)
C2: at (-1.429, -0.865, -0.883)
O3: at (-0.344, 1.938, 0.278)
C4: at (-0.043, -0.149, -0.902)
H5: at (-1.002, -3.097, -0.684)
C6: at (0.333, 0.755, 0.202)
H7: at (-0.804, -2.434, -2.320)
H8: at (1.895, -0.169, 1.385)
H9: at (-2.166, -0.484, -1.582)
H10: at (0.124, 0.323, -1.874)
C11: at (1.224, 0.654, 1.221)
C12: at (1.092, 1.859, 1.987)
O13: at (1.664, -1.968, -0.606)
H14: at (-1.845, -0.881, 0.120)
C15: at (0.134, 2.592, 1.374)
C16: at (0.583, -1.551, -0.906)
H17: at (1.637, 2.137, 2.871)
C18: at (-0.748, -2.209, -1.255)

Bonds of each atom but hydrogen, with their lengths:
C2: C4 1.560, H9 1.085, H14 1.086, C18 1.552
O3: C6 1.365, C15 1.363
C4: C2 1.560, C6 1.476, H10 1.093, C16 1.535
C6: O3 1.365, C4 1.476, C11 1.357
C11: C6 1.357, H8 1.074, C12 1.434
C12: C11 1.434, C15 1.353, H17 1.075
O13: C16 1.197
C15: H1 1.074, O3 1.363, C12 1.353
C16: C4 1.535, O13 1.197, C18 1.525
C18: C2 1.552, H5 1.086, H7 1.090, C16 1.525

Double bond: O13=C16
Aromatic bonds: O3:C6, O3:C15, C6:C11, C11:C12, C12:C15

SMILES: O=C1CC[C@H]1c1ccco1

Atoms in the order of the SMILES: O13, C16, C18, C2, C4, C6, C11, C12, C15, O3


C1: at (0.295, -0.808, 0.327)
C2: at (-1.846, 0.198, 0.413)
C3: at (2.846, -0.081, 0.322)
H4: at (0.006, -0.239, -2.407)
H5: at (-2.799, 0.044, 2.334)
H6: at (-2.675, 0.703, -0.062)
H7: at (2.504, 0.867, -0.086)
C8: at (-0.846, -0.853, 2.306)
O9: at (1.873, -1.198, -1.858)
H10: at (-1.081, 1.778, -3.218)
N11: at (0.236, -1.180, 1.604)
C12: at (-1.921, -0.173, 1.743)
H13: at (-0.859, -1.162, 3.342)
C14: at (-0.704, -0.092, -0.345)
S15: at (1.850, -1.401, -0.391)
H16: at (-1.728, 2.143, -1.529)
H17: at (3.874, -0.276, 0.023)
C18: at (-1.173, 1.483, -2.183)
C19: at (-0.597, 0.360, -1.742)
H20: at (2.747, -0.114, 1.404)

Bonds of each atom but hydrogen, with their lengths:
C1: N11 1.331, C14 1.401, S15 1.813
C2: H6 1.081, C12 1.383, C14 1.401
C3: H7 1.087, S15 1.801, H17 1.088, H20 1.087
C8: N11 1.331, C12 1.391, H13 1.081
O9: S15 1.481
N11: C1 1.331, C8 1.331
C12: C2 1.383, H5 1.080, C8 1.391
C14: C1 1.401, C2 1.401, C19 1.472
S15: C1 1.813, C3 1.801, O9 1.481
C18: H10 1.080, H16 1.082, C19 1.337
C19: H4 1.079, C14 1.472, C18 1.337

Double bonds: O9=S15, C18=C19
Aromatic bonds: C1:N11, C1:C14, C2:C12, C2:C14, C8:N11, C8:C12

SMILES: C=Cc1cccnc1[S@](C)=O

Atoms in the order of the SMILES: C18, C19, C14, C2, C12, C8, N11, C1, S15, C3, O9


C1: at (0.769, 2.633, 2.595)
H2: at (-0.236, 2.313, 2.861)
H3: at (-1.646, -2.804, -3.033)
H4: at (-0.798, 1.191, -0.982)
C5: at (-0.059, 0.553, -0.515)
C6: at (-0.872, -2.448, -2.363)
H7: at (1.025, -2.793, -1.524)
H8: at (0.943, 3.614, 3.037)
H9: at (1.543, 0.294, 0.802)
H10: at (3.285, 2.298, 1.205)
H11: at (-2.917, -2.469, 1.306)
O12: at (-3.030, 0.026, -0.164)
H13: at (2.948, 4.033, 1.038)
S14: at (-2.760, -1.320, -0.725)
H15: at (1.490, 1.926, 3.009)
C16: at (-1.173, -1.162, -1.675)
H17: at (-1.421, -0.375, -2.396)
P18: at (0.903, 2.756, 0.766)
C19: at (0.248, -3.146, -2.186)
O20: at (-0.111, -0.772, -0.857)
H21: at (-1.292, -1.755, 1.087)
H22: at (-1.741, -3.262, 0.220)
H23: at (0.407, -4.073, -2.716)
C24: at (2.716, 3.043, 0.645)
H25: at (3.019, 3.011, -0.400)
C26: at (-2.096, -2.312, 0.612)
C27: at (0.853, 1.002, 0.347)

Bonds of each atom but hydrogen, with their lengths:
C1: H2 1.088, H8 1.090, H15 1.091, P18 1.838
C5: H4 1.082, O20 1.369, C27 1.333
C6: H3 1.084, C16 1.489, C19 1.332
O12: S14 1.483
S14: O12 1.483, C16 1.856, C26 1.792
C16: C6 1.489, S14 1.856, H17 1.096, O20 1.396
P18: C1 1.838, C24 1.840, C27 1.804
C19: C6 1.332, H7 1.080, H23 1.080
O20: C5 1.369, C16 1.396
C24: H10 1.092, H13 1.090, P18 1.840, H25 1.089
C26: H11 1.086, S14 1.792, H21 1.087, H22 1.087
C27: C5 1.333, H9 1.088, P18 1.804

Double bonds: C5=C27, C6=C19, O12=S14

SMILES: C=C[C@H](O/C=C/P(C)C)[S@@](C)=O

Atoms in the order of the SMILES: C19, C6, C16, O20, C5, C27, P18, C1, C24, S14, C26, O12